# Enthalpies of isomers of C6H8N2O2S (computed, gas phase, 298.15 K, machine-learned potential, ±0.02 eV)

| isomer | relative enthalpy (eV) |
| --- | --- |
| C=Cc1cc(S(C)(=O)=O)[nH]n1 | 1.549 |
| CSc1cc(OC(C)=O)[nH]n1 | 0.539 |
| CS(=O)(=O)c1cncc(N)c1 | 0.526 |
| CS(=O)(=O)c1ccncc1N | 0.401 |
| CS(=O)(=O)c1cnccc1N | 0.249 |
| COC(=O)c1nc(SC)c[nH]1 | 0.000 |